Calculated bond lengths and angles (gas phase, atoms numbered as in the SMILES, hydrogens last):

**CC(=O)/C=C\C(=O)CC(C)C**

| bond | length (Å) |
| --- | --- |
| C1-C2 | 1.503 |
| C2=O3 | 1.216 |
| C2-C4 | 1.485 |
| C4=C5 | 1.337 |
| C5-C6 | 1.505 |
| C6=O7 | 1.211 |
| C6-C8 | 1.508 |
| C8-C9 | 1.523 |
| C9-C10 | 1.524 |
| C9-C11 | 1.524 |

| angle | value (degrees) |
| --- | --- |
| C1-C2-O3 | 122.3 |
| C1-C2-C4 | 116.6 |
| O3-C2-C4 | 121.1 |
| C2-C4-C5 | 122.1 |
| C4-C5-C6 | 125.9 |
| C5-C6-O7 | 118.8 |
| C5-C6-C8 | 116.9 |
| O7-C6-C8 | 123.9 |
| C6-C8-C9 | 114.4 |
| C8-C9-C10 | 109.9 |
| C8-C9-C11 | 111.1 |
| C10-C9-C11 | 110.8 |

**NC(=O)[C@H]1C(=O)OC[C@H]1F**

| bond | length (Å) |
| --- | --- |
| N1-C2 | 1.344 |
| C2=O3 | 1.215 |
| C2-C4 | 1.524 |
| C4-C5 | 1.520 |
| C5=O6 | 1.199 |
| C5-O7 | 1.347 |
| O7-C8 | 1.440 |
| C8-C9 | 1.515 |
| C9-F10 | 1.384 |
| C9-C4 | 1.514 |

| angle | value (degrees) |
| --- | --- |
| N1-C2-O3 | 125.0 |
| N1-C2-C4 | 115.9 |
| O3-C2-C4 | 119.0 |
| C2-C4-C5 | 119.8 |
| C2-C4-C9 | 113.6 |
| C5-C4-C9 | 102.1 |
| C4-C5-O6 | 128.6 |
| C4-C5-O7 | 109.0 |
| O6-C5-O7 | 122.5 |
| C5-O7-C8 | 110.4 |
| O7-C8-C9 | 105.3 |
| C8-C9-F10 | 108.4 |
| C8-C9-C4 | 101.5 |
| F10-C9-C4 | 108.8 |

**NC(=O)[C@H]1C(=O)OC[C@@H]1F**

| bond | length (Å) |
| --- | --- |
| N1-C2 | 1.350 |
| C2=O3 | 1.214 |
| C2-C4 | 1.533 |
| C4-C5 | 1.521 |
| C5=O6 | 1.199 |
| C5-O7 | 1.345 |
| O7-C8 | 1.440 |
| C8-C9 | 1.516 |
| C9-F10 | 1.388 |
| C9-C4 | 1.511 |

| angle | value (degrees) |
| --- | --- |
| N1-C2-O3 | 124.5 |
| N1-C2-C4 | 113.7 |
| O3-C2-C4 | 121.7 |
| C2-C4-C5 | 110.6 |
| C2-C4-C9 | 113.0 |
| C5-C4-C9 | 103.7 |
| C4-C5-O6 | 126.9 |
| C4-C5-O7 | 109.7 |
| O6-C5-O7 | 123.3 |
| C5-O7-C8 | 110.5 |
| O7-C8-C9 | 106.0 |
| C8-C9-F10 | 109.1 |
| C8-C9-C4 | 102.8 |
| F10-C9-C4 | 108.7 |

**OB(O)[C@H]1CC[C@H](SCC(F)F)CS1**

| bond | length (Å) |
| --- | --- |
| O1-B2 | 1.359 |
| B2-O3 | 1.362 |
| B2-C4 | 1.584 |
| C4-C5 | 1.525 |
| C5-C6 | 1.528 |
| C6-C7 | 1.525 |
| C7-S8 | 1.825 |
| S8-C9 | 1.801 |
| C9-C10 | 1.509 |
| C10-F11 | 1.354 |
| C10-F12 | 1.360 |
| C7-C13 | 1.523 |
| C13-S14 | 1.805 |
| S14-C4 | 1.812 |

| angle | value (degrees) |
| --- | --- |
| O1-B2-O3 | 118.7 |
| O1-B2-C4 | 118.3 |
| O3-B2-C4 | 122.9 |
| B2-C4-C5 | 115.1 |
| B2-C4-S14 | 108.7 |
| C5-C4-S14 | 111.2 |
| C4-C5-C6 | 112.2 |
| C5-C6-C7 | 113.3 |
| C6-C7-S8 | 111.6 |
| C6-C7-C13 | 112.1 |
| S8-C7-C13 | 106.0 |
| C7-S8-C9 | 101.3 |
| S8-C9-C10 | 114.6 |
| C9-C10-F11 | 110.8 |